Conformers, calculated (gas phase, atoms numbered as in the SMILES, hydrogens last, machine-learned potential, ±0.1 kcal/mol):

**N#CC/C=C(/c1ccc(C(F)(F)F)cc1)C1CC1**

conformer: shape, ΔE (kcal/mol)
1: C2-C3-C4-C5 -112°; C4-C5-C6-C7 -35°; C8-C9-C10-F11 92°; C4-C5-C16-C17 60°, 0.00
2: C2-C3-C4-C5 -115°; C4-C5-C6-C7 -34°; C8-C9-C10-F11 -79°; C4-C5-C16-C17 131°, 0.01
3: C2-C3-C4-C5 113°; C4-C5-C6-C7 35°; C8-C9-C10-F11 2°; C4-C5-C16-C17 -131°, 0.02
4: C2-C3-C4-C5 68°; C4-C5-C6-C7 143°; C8-C9-C10-F11 -178°; C4-C5-C16-C17 70°, 0.47
5: C2-C3-C4-C5 76°; C4-C5-C6-C7 142°; C8-C9-C10-F11 108°; C4-C5-C16-C17 73°, 0.49

**C=C[C@@H]1CC(=O)N(C(F)(F)F)C1**

1: C1-C2-C3-C4 -124°; C5-N7-C8-F9 177°, 0.00
2: C1-C2-C3-C4 -123°; C5-N7-C8-F9 66°, 0.72
3: C1-C2-C3-C4 -7°; C5-N7-C8-F9 57°, 0.72
4: C1-C2-C3-C4 8°; C5-N7-C8-F9 64°, 1.06

**CC(=O)CS(=O)(=O)NCN(C)C**

1: C1-C2-C4-S5 -100°; C2-C4-S5-O6 51°; C4-S5-N8-C9 -68°; S5-N8-C9-N10 -126°; N8-C9-N10-C11 64°, 0.00
2: C1-C2-C4-S5 -98°; C2-C4-S5-O6 -177°; C4-S5-N8-C9 -63°; S5-N8-C9-N10 -151°; N8-C9-N10-C11 -166°, 0.96
3: C1-C2-C4-S5 94°; C2-C4-S5-O6 176°; C4-S5-N8-C9 -85°; S5-N8-C9-N10 -127°; N8-C9-N10-C11 -166°, 1.30
4: C1-C2-C4-S5 86°; C2-C4-S5-O6 -180°; C4-S5-N8-C9 94°; S5-N8-C9-N10 -160°; N8-C9-N10-C11 -165°, 2.21

**CC(=O)C/C=C/CC1CC1**

1: C1-C2-C4-C5 -82°; C2-C4-C5-C6 113°; C5-C6-C7-C8 119°; C6-C7-C8-C9 81°, 0.00
2: C1-C2-C4-C5 81°; C2-C4-C5-C6 -112°; C5-C6-C7-C8 -117°; C6-C7-C8-C9 151°, 0.12
3: C1-C2-C4-C5 -79°; C2-C4-C5-C6 116°; C5-C6-C7-C8 -3°; C6-C7-C8-C9 84°, 0.19
4: C1-C2-C4-C5 -167°; C2-C4-C5-C6 125°; C5-C6-C7-C8 118°; C6-C7-C8-C9 82°, 0.21
5: C1-C2-C4-C5 168°; C2-C4-C5-C6 -125°; C5-C6-C7-C8 4°; C6-C7-C8-C9 -151°, 0.38

**CC(=O)C/C=C\CC1CC1**

1: C1-C2-C4-C5 77°; C2-C4-C5-C6 -104°; C5-C6-C7-C8 -123°; C6-C7-C8-C9 -82°, 0.00
2: C1-C2-C4-C5 78°; C2-C4-C5-C6 -111°; C5-C6-C7-C8 119°; C6-C7-C8-C9 81°, 0.03
3: C1-C2-C4-C5 78°; C2-C4-C5-C6 -106°; C5-C6-C7-C8 -117°; C6-C7-C8-C9 83°, 0.26
4: C1-C2-C4-C5 69°; C2-C4-C5-C6 79°; C5-C6-C7-C8 118°; C6-C7-C8-C9 -157°, 0.38

**CCNC(=O)NSC**

1: C1-C2-N3-C4 78°; C2-N3-C4-O5 12°; N3-C4-N6-S7 -7°; C4-N6-S7-C8 -80°, 0.00
2: C1-C2-N3-C4 82°; C2-N3-C4-O5 -3°; N3-C4-N6-S7 11°; C4-N6-S7-C8 78°, 0.31
3: C1-C2-N3-C4 -151°; C2-N3-C4-O5 -4°; N3-C4-N6-S7 9°; C4-N6-S7-C8 80°, 0.93
4: C1-C2-N3-C4 76°; C2-N3-C4-O5 10°; N3-C4-N6-S7 -178°; C4-N6-S7-C8 68°, 3.44
5: C1-C2-N3-C4 -173°; C2-N3-C4-O5 9°; N3-C4-N6-S7 -176°; C4-N6-S7-C8 68°, 4.01